Reaction thermochemistry, calculated (isolated molecules, 298.15 K, from a machine-learned potential, ±3 kJ/mol)

reaction: heat of reaction (kJ/mol), Gibbs energy of reaction (kJ/mol), log10 K
CC(=O)OC(=O)CCC=O + [H][H] (hydrogen) → CC(=O)OC(=O)CCCO: -75, -38, 6.7
CC(=O)OC(=O)CCC=O + C (methane) → CC (ethane) + O=CCCC(=O)OC=O: 35, 31, -5.4
CC(=O)OC(=O)CCC=O + O (water) → CC(=O)OC(=O)CCC(O)O: -30, 19, -3.4
CC(=O)OC(=O)CCC=O + CN (methylamine) → CN=CCCC(=O)OC(C)=O + O (water): -20, -15, 2.7
CC(C)(C)C(=O)CCC(=O)[SiH3] + CO (methanol) → COC(O)(CCC(=O)[SiH3])C(C)(C)C: -17, 38, -6.7
CC(C)(C)C(=O)CCC(=O)[SiH3] + NO (hydroxylamine) → CC(C)(C)C(=O)CCC([SiH3])=NO + O (water): -70, -61, 10.7
CC(C)(C)C(=O)CCC(=O)[SiH3] + CN (methylamine) → CN=C(CCC(=O)[SiH3])C(C)(C)C + O (water): 11, 15, -2.7
CC(C)(C)C(=O)CCC(=O)[SiH3] + CN (methylamine) → CN=C([SiH3])CCC(=O)C(C)(C)C + O (water): -16, -12, 2.2
CC(C)(C)C(=O)CCC(=O)c1ccccc1 + C (methane) → CC(C)(C)C=O + CCCC(=O)c1ccccc1: 44, 28, -4.9
CC(C)(C)C(=O)CCC(=O)c1ccccc1 + NO (hydroxylamine) → CC(C)(C)C(CCC(=O)c1ccccc1)=NO + O (water): -36, -29, 5.1
CC(C)(C)C(=O)CCC(=O)c1ccccc1 + C#N (hydrogen cyanide) → CC(C)(C)C(O)(C#N)CCC(=O)c1ccccc1: -49, 3, -0.5
CC(C)(C)C(=O)CCC(=O)c1ccccc1 + C#N (hydrogen cyanide) → CC(C)(C)C(=O)CCC(O)(C#N)c1ccccc1: -36, 13, -2.2
CC(C)C(=O)CCC(=O)c1ccc([N+](=O)[O-])cc1 + CN (methylamine) → CN=C(CCC(=O)C(C)C)c1ccc([N+](=O)[O-])cc1 + O (water): -1, 4, -0.8
CC(C)C(=O)CCC(=O)c1ccc([N+](=O)[O-])cc1 + [H][H] (hydrogen) → CC(C)C(=O)CCC(O)c1ccc([N+](=O)[O-])cc1: -54, -18, 3.1
CC(C)C(=O)CCC(=O)c1ccc([N+](=O)[O-])cc1 + 3 [H][H] (hydrogen) → CC(C)C(=O)CCC(=O)c1ccc(N)cc1 + 2 O (water): -469, -456, 79.9
CC(C)C(=O)CCC(=O)c1ccc([N+](=O)[O-])cc1 + C#N (hydrogen cyanide) → CC(C)C(O)(C#N)CCC(=O)c1ccc([N+](=O)[O-])cc1: -43, 8, -1.4
CCC(=O)CCC(=O)c1ccc(C)cc1 + NO (hydroxylamine) → CCC(CCC(=O)c1ccc(C)cc1)=NO + O (water): -36, -28, 4.9
CCC(=O)CCC(=O)c1ccc(C)cc1 + ClCl (chlorine) → CCC(=O)CCC(=O)c1ccc(C)cc1Cl + Cl (hydrogen chloride): -107, -104, 18.3
CCC(=O)CCC(=O)c1ccc(C)cc1 + [H][H] (hydrogen) → CCC(O)CCC(=O)c1ccc(C)cc1: -50, -14, 2.4
CCC(=O)CCC(=O)c1ccc(C)cc1 + O (water) → CCC(O)(O)CCC(=O)c1ccc(C)cc1: -22, 31, -5.4
CN(C)C(=O)CCC(=O)Br + ClCl (chlorine) → CN(C)C(=O)CC(Cl)C(=O)Br + Cl (hydrogen chloride): -105, -103, 18.0
CN(C)C(=O)CCC(=O)Br + O (water) → CNC (dimethylamine) + O=C(O)CCC(=O)Br: 28, 24, -4.3
CN(C)C(=O)CCC(=O)Br + C (methane) → CCCC(=O)N(C)C + O=CBr: 54, 45, -7.8
CN(C)C(=O)CCC(=O)Br + C (methane) → CC(=O)N(C)C + CCC(=O)Br: 14, 1, -0.1